# Calculated conformers (isolated molecules, atoms numbered as in the SMILES, hydrogens last, ±0.4 kJ/mol)

## CC(=O)O[C@@H]1CC[C@@H](OC(C)=O)C1=O

{"conformer": "1", "shape": "C1-C2-O4-C5 176°; C2-O4-C5-C6 71°; C7-C8-O9-C10 71°; C8-O9-C10-C11 177°", "delta_e_kj_per_mol": 0.0}
{"conformer": "2", "shape": "C1-C2-O4-C5 177°; C2-O4-C5-C6 71°; C7-C8-O9-C10 71°; C8-O9-C10-C11 180°", "delta_e_kj_per_mol": 0.9}
{"conformer": "3", "shape": "C1-C2-O4-C5 -178°; C2-O4-C5-C6 -84°; C7-C8-O9-C10 72°; C8-O9-C10-C11 178°", "delta_e_kj_per_mol": 5.5}
{"conformer": "4", "shape": "C1-C2-O4-C5 177°; C2-O4-C5-C6 73°; C7-C8-O9-C10 -150°; C8-O9-C10-C11 -173°", "delta_e_kj_per_mol": 6.8}
{"conformer": "5", "shape": "C1-C2-O4-C5 -179°; C2-O4-C5-C6 -84°; C7-C8-O9-C10 -84°; C8-O9-C10-C11 -179°", "delta_e_kj_per_mol": 9.6}

## CC(=O)O[C@@H]1CC[C@@H](P(C)C)C1=O

{"conformer": "1", "shape": "C1-C2-O4-C5 178°; C2-O4-C5-C6 71°; C7-C8-P9-C10 -166°", "delta_e_kj_per_mol": 0.0}
{"conformer": "2", "shape": "C1-C2-O4-C5 -173°; C2-O4-C5-C6 -157°; C7-C8-P9-C10 -169°", "delta_e_kj_per_mol": 0.5}
{"conformer": "3", "shape": "C1-C2-O4-C5 177°; C2-O4-C5-C6 70°; C7-C8-P9-C10 84°", "delta_e_kj_per_mol": 0.8}
{"conformer": "4", "shape": "C1-C2-O4-C5 178°; C2-O4-C5-C6 68°; C7-C8-P9-C10 -176°", "delta_e_kj_per_mol": 1.4}
{"conformer": "5", "shape": "C1-C2-O4-C5 179°; C2-O4-C5-C6 68°; C7-C8-P9-C10 79°", "delta_e_kj_per_mol": 1.7}

## CC(=O)O[C@@H]1CC[C@@H](S(C)(=O)=O)C1=O

{"conformer": "1", "shape": "C1-C2-O4-C5 180°; C2-O4-C5-C6 70°; C7-C8-S9-C10 -177°", "delta_e_kj_per_mol": 0.0}
{"conformer": "2", "shape": "C1-C2-O4-C5 179°; C2-O4-C5-C6 71°; C7-C8-S9-C10 -178°", "delta_e_kj_per_mol": 2.4}
{"conformer": "3", "shape": "C1-C2-O4-C5 -175°; C2-O4-C5-C6 -159°; C7-C8-S9-C10 -179°", "delta_e_kj_per_mol": 6.2}
{"conformer": "4", "shape": "C1-C2-O4-C5 -179°; C2-O4-C5-C6 -84°; C7-C8-S9-C10 -176°", "delta_e_kj_per_mol": 6.9}
{"conformer": "5", "shape": "C1-C2-O4-C5 -179°; C2-O4-C5-C6 -142°; C7-C8-S9-C10 -177°", "delta_e_kj_per_mol": 12.7}

## CC(=O)O[C@@H]1CC[C@H](S(C)(=O)=O)C1=O

{"conformer": "1", "shape": "C1-C2-O4-C5 -174°; C2-O4-C5-C6 -154°; C7-C8-S9-C10 180°", "delta_e_kj_per_mol": 0.0}
{"conformer": "2", "shape": "C1-C2-O4-C5 -180°; C2-O4-C5-C6 -85°; C7-C8-S9-C10 178°", "delta_e_kj_per_mol": 1.1}
{"conformer": "3", "shape": "C1-C2-O4-C5 -179°; C2-O4-C5-C6 74°; C7-C8-S9-C10 -153°", "delta_e_kj_per_mol": 4.3}
{"conformer": "4", "shape": "C1-C2-O4-C5 179°; C2-O4-C5-C6 68°; C7-C8-S9-C10 -79°", "delta_e_kj_per_mol": 9.4}
{"conformer": "5", "shape": "C1-C2-O4-C5 -179°; C2-O4-C5-C6 -84°; C7-C8-S9-C10 178°", "delta_e_kj_per_mol": 9.5}

## CC(=O)O[C@@H]1CC[C@@H]([Si](C)(C)C)C1=O

{"conformer": "1", "shape": "C1-C2-O4-C5 -171°; C2-O4-C5-C6 -161°; C7-C8-Si9-C10 -174°", "delta_e_kj_per_mol": 0.0}
{"conformer": "2", "shape": "C1-C2-O4-C5 -179°; C2-O4-C5-C6 -88°; C7-C8-Si9-C10 -172°", "delta_e_kj_per_mol": 3.7}
{"conformer": "3", "shape": "C1-C2-O4-C5 177°; C2-O4-C5-C6 71°; C7-C8-Si9-C10 -170°", "delta_e_kj_per_mol": 3.8}
{"conformer": "4", "shape": "C1-C2-O4-C5 178°; C2-O4-C5-C6 68°; C7-C8-Si9-C10 -61°", "delta_e_kj_per_mol": 6.1}
{"conformer": "5", "shape": "C1-C2-O4-C5 -179°; C2-O4-C5-C6 -85°; C7-C8-Si9-C10 -179°", "delta_e_kj_per_mol": 8.3}

## CC(=O)O[C@@H]1CC[C@H](c2ccc(F)cc2)C1=O

{"conformer": "1", "shape": "C1-C2-O4-C5 177°; C2-O4-C5-C6 69°; C7-C8-C9-C10 114°", "delta_e_kj_per_mol": 0.0}
{"conformer": "2", "shape": "C1-C2-O4-C5 -174°; C2-O4-C5-C6 -155°; C7-C8-C9-C10 -15°", "delta_e_kj_per_mol": 5.7}
{"conformer": "3", "shape": "C1-C2-O4-C5 -179°; C2-O4-C5-C6 -85°; C7-C8-C9-C10 110°", "delta_e_kj_per_mol": 6.8}
{"conformer": "4", "shape": "C1-C2-O4-C5 178°; C2-O4-C5-C6 69°; C7-C8-C9-C10 -4°", "delta_e_kj_per_mol": 6.9}
{"conformer": "5", "shape": "C1-C2-O4-C5 176°; C2-O4-C5-C6 69°; C7-C8-C9-C10 130°", "delta_e_kj_per_mol": 7.5}